## Electron affinities of radicals (computed, gas phase, 298.15 K, ±0.5 kcal/mol)

{"radical": "CC=C=C[NH]", "anion": "CC=C=C[NH-]", "electron_affinity_kcal_per_mol": 32.7}
{"radical": "O=C1[CH]C([N+](=O)[O-])CN1Cl", "anion": "O=C1[CH-]C([N+](=O)[O-])CN1Cl", "electron_affinity_kcal_per_mol": 67.3}
{"radical": "Cc1ccc(C=CC(=O)[CH]S(C)(=O)=O)cc1", "anion": "Cc1ccc(C=CC(=O)[CH-]S(C)(=O)=O)cc1", "electron_affinity_kcal_per_mol": 75.4}
{"radical": "[CH2]S(=O)(=O)CC(=O)C=Cc1ccc(C)cc1", "anion": "[CH2-]S(=O)(=O)CC(=O)C=Cc1ccc(C)cc1", "electron_affinity_kcal_per_mol": 58.7}
{"radical": "C=CC[N]C=CN", "anion": "C=CC[N-]C=CN", "electron_affinity_kcal_per_mol": 16.7}
{"radical": "C=CCNC=C[NH]", "anion": "C=CCNC=C[NH-]", "electron_affinity_kcal_per_mol": 16.5}
{"radical": "FC1=C(S)[N]N=N1", "anion": "Fc1nn[n-]c1S", "electron_affinity_kcal_per_mol": 80.3}
{"radical": "Fc1nn[nH]c1[S]", "anion": "Fc1nn[nH]c1[S-]", "electron_affinity_kcal_per_mol": 68.1}
{"radical": "[C]#CCC(CCC)N=O", "anion": "[C-]#CCC(CCC)N=O", "electron_affinity_kcal_per_mol": 75.2}
{"radical": "[CH2]S(=O)(=O)OC1CC(C=O)CO1", "anion": "[CH2-]S(=O)(=O)OC1CC(C=O)CO1", "electron_affinity_kcal_per_mol": 60.1}
{"radical": "CS(=O)(=O)OC1C[C](C=O)CO1", "anion": "CS(=O)(=O)OC1C[C-](C=O)CO1", "electron_affinity_kcal_per_mol": 56.1}
{"radical": "CSc1csc([S])n1", "anion": "CSc1csc([S-])n1", "electron_affinity_kcal_per_mol": 64.2}